## Conformers (calculated, gas phase, atoms numbered as in the SMILES, hydrogens last, ±0.1 kcal/mol)

### CCc1cccc(/C=C\CCl)c1

{"conformer": "1", "shape": "C1-C2-C3-C4 -105°; C6-C7-C8-C9 140°; C8-C9-C10-Cl11 104°", "delta_e_kcal_per_mol": 0.00}
{"conformer": "2", "shape": "C1-C2-C3-C4 -92°; C6-C7-C8-C9 -141°; C8-C9-C10-Cl11 -104°", "delta_e_kcal_per_mol": 0.13}
{"conformer": "3", "shape": "C1-C2-C3-C4 85°; C6-C7-C8-C9 -40°; C8-C9-C10-Cl11 104°", "delta_e_kcal_per_mol": 0.32}
{"conformer": "4", "shape": "C1-C2-C3-C4 73°; C6-C7-C8-C9 -37°; C8-C9-C10-Cl11 103°", "delta_e_kcal_per_mol": 0.43}

### CCc1cccc(/C=C/CO)c1

{"conformer": "1", "shape": "C1-C2-C3-C4 -83°; C6-C7-C8-C9 -167°; C8-C9-C10-O11 -119°; C9-C10-O11-H25 54°", "delta_e_kcal_per_mol": 0.00}
{"conformer": "2", "shape": "C1-C2-C3-C4 83°; C6-C7-C8-C9 173°; C8-C9-C10-O11 -120°; C9-C10-O11-H25 56°", "delta_e_kcal_per_mol": 0.00}
{"conformer": "3", "shape": "C1-C2-C3-C4 87°; C6-C7-C8-C9 -8°; C8-C9-C10-O11 120°; C9-C10-O11-H25 -54°", "delta_e_kcal_per_mol": 0.01}
{"conformer": "4", "shape": "C1-C2-C3-C4 -88°; C6-C7-C8-C9 4°; C8-C9-C10-O11 119°; C9-C10-O11-H25 -54°", "delta_e_kcal_per_mol": 0.02}
{"conformer": "5", "shape": "C1-C2-C3-C4 -81°; C6-C7-C8-C9 -6°; C8-C9-C10-O11 119°; C9-C10-O11-H25 -55°", "delta_e_kcal_per_mol": 0.03}

### CCc1cccc(/C=C/Cc2ccccc2)c1

{"conformer": "1", "shape": "C1-C2-C3-C4 93°; C6-C7-C8-C9 -12°; C8-C9-C10-C11 1°; C9-C10-C11-C12 86°", "delta_e_kcal_per_mol": 0.00}
{"conformer": "2", "shape": "C1-C2-C3-C4 -93°; C6-C7-C8-C9 164°; C8-C9-C10-C11 -120°; C9-C10-C11-C12 -119°", "delta_e_kcal_per_mol": 0.03}
{"conformer": "3", "shape": "C1-C2-C3-C4 -80°; C6-C7-C8-C9 -163°; C8-C9-C10-C11 1°; C9-C10-C11-C12 -87°", "delta_e_kcal_per_mol": 0.07}
{"conformer": "4", "shape": "C1-C2-C3-C4 -81°; C6-C7-C8-C9 -170°; C8-C9-C10-C11 -119°; C9-C10-C11-C12 62°", "delta_e_kcal_per_mol": 0.07}
{"conformer": "5", "shape": "C1-C2-C3-C4 -84°; C6-C7-C8-C9 -22°; C8-C9-C10-C11 -124°; C9-C10-C11-C12 -102°", "delta_e_kcal_per_mol": 0.28}

### CCc1cccc(/C=C/Cl)c1

{"conformer": "1", "shape": "C1-C2-C3-C4 -86°; C6-C7-C8-C9 -166°", "delta_e_kcal_per_mol": 0.00}
{"conformer": "2", "shape": "C1-C2-C3-C4 -88°; C6-C7-C8-C9 15°", "delta_e_kcal_per_mol": 0.00}
{"conformer": "3", "shape": "C1-C2-C3-C4 -88°; C6-C7-C8-C9 -7°", "delta_e_kcal_per_mol": 0.01}

### CCc1cccc(/C=C\Cl)c1

{"conformer": "1", "shape": "C1-C2-C3-C4 -100°; C6-C7-C8-C9 157°", "delta_e_kcal_per_mol": 0.00}
{"conformer": "2", "shape": "C1-C2-C3-C4 86°; C6-C7-C8-C9 -163°", "delta_e_kcal_per_mol": 0.01}
{"conformer": "3", "shape": "C1-C2-C3-C4 -85°; C6-C7-C8-C9 21°", "delta_e_kcal_per_mol": 0.11}
{"conformer": "4", "shape": "C1-C2-C3-C4 -86°; C6-C7-C8-C9 -15°", "delta_e_kcal_per_mol": 0.13}

### CCc1cccc(/C=C/OC(C)=O)c1

{"conformer": "1", "shape": "C1-C2-C3-C4 -87°; C6-C7-C8-C9 -173°; C8-C9-O10-C11 180°; C9-O10-C11-C12 -179°", "delta_e_kcal_per_mol": 0.00}
{"conformer": "2", "shape": "C1-C2-C3-C4 93°; C6-C7-C8-C9 -5°; C8-C9-O10-C11 -179°; C9-O10-C11-C12 180°", "delta_e_kcal_per_mol": 0.05}
{"conformer": "3", "shape": "C1-C2-C3-C4 95°; C6-C7-C8-C9 -11°; C8-C9-O10-C11 180°; C9-O10-C11-C12 -179°", "delta_e_kcal_per_mol": 0.06}
{"conformer": "4", "shape": "C1-C2-C3-C4 81°; C6-C7-C8-C9 11°; C8-C9-O10-C11 -177°; C9-O10-C11-C12 -180°", "delta_e_kcal_per_mol": 0.12}